Geometry of O=C1CC(=O)N(C(F)(F)F)C(=O)N1, C5H3F3N2O3, computed (gas phase, Å, at the energy minimum)

16
O=C1CC(=O)N(C(F)(F)F)C(=O)N1
O -1.4051 -2.8118 -0.8810
C -0.9052 -1.7594 -0.5768
C -0.0063 -0.9712 -1.4879
C 0.8606 0.0518 -0.8084
O 1.9630 0.3352 -1.1783
N 0.2262 0.7089 0.2836
C 0.7853 1.9514 0.7699
F 1.2696 2.6432 -0.2460
F -0.1559 2.6819 1.3380
F 1.7552 1.7462 1.6475
C -0.6218 0.0020 1.1623
O -0.8833 0.3736 2.2716
N -1.1302 -1.1810 0.6561
H -0.6462 -0.4337 -2.1924
H 0.6192 -1.6524 -2.0554
H -1.7250 -1.6847 1.2972

Rotational constants (GHz): 1.477, 0.653, 0.503